## Vibrations, calculated (gas phase, harmonic)

### COCNC(=O)NC[N+](=O)[O-], C4H9N3O4

Vibrational wavenumbers, cm⁻¹: 38, 51, 65, 85, 96, 145, 202, 237, 312, 343, 356, 412, 459, 505, 564, 616, 691, 705, 742, 790, 885, 893, 932, 1046, 1098, 1135, 1173, 1190, 1234, 1237, 1298, 1322, 1350, 1366, 1412, 1440, 1464, 1471, 1490, 1500, 1512, 1518, 1581, 1629, 1791, 3019, 3044, 3099, 3110, 3125, 3160, 3202, 3542, 3669
Zero-point energy: 99.1 kcal/mol
Entropy at 298.15 K (vibrations below 60 cm^-1 counted as 60): 451.0 J/(mol K)
Rotational constants (GHz): 1.821, 0.729, 0.610

### Nc1cncc(NC(=O)Nc2cnc(OC(F)(F)F)nn2)n1, C9H7F3N8O2

Vibrational wavenumbers, cm⁻¹: 20, 25, 43, 46, 59, 80, 99, 116, 158, 170, 191, 216, 252, 310, 370, 371, 378, 382, 413, 418, 429, 440, 458, 486, 532, 562, 572, 579, 605, 630, 643, 669, 677, 714, 751, 757, 759, 799, 806, 808, 841, 849, 884, 894, 969, 985, 1010, 1029, 1050, 1073, 1143, 1153, 1196, 1221, 1241, 1257, 1265, 1278, 1300, 1321, 1339, 1369, 1404, 1456, 1458, 1505, 1532, 1562, 1595, 1613, 1632, 1637, 1663, 1775, 3181, 3186, 3243, 3386, 3596, 3627, 3720
Zero-point energy: 120.4 kcal/mol
Entropy at 298.15 K (vibrations below 60 cm^-1 counted as 60): 585.4 J/(mol K)
Rotational constants (GHz): 0.665, 0.109, 0.095

### CN(CC#N)C(=O)Cc1ccccc1, C11H12N2O

Vibrational wavenumbers, cm⁻¹: 20, 31, 45, 63, 115, 130, 152, 217, 274, 297, 321, 352, 406, 410, 428, 468, 527, 588, 611, 631, 707, 721, 740, 798, 845, 862, 912, 926, 949, 968, 991, 1009, 1018, 1044, 1051, 1103, 1140, 1155, 1174, 1203, 1206, 1222, 1260, 1300, 1322, 1342, 1369, 1378, 1438, 1461, 1474, 1486, 1494, 1500, 1531, 1534, 1633, 1654, 1729, 2292, 3032, 3064, 3078, 3101, 3118, 3149, 3166, 3175, 3179, 3188, 3198, 3210
Zero-point energy: 132.5 kcal/mol
Entropy at 298.15 K (vibrations below 60 cm^-1 counted as 60): 483.0 J/(mol K)
Rotational constants (GHz): 1.112, 0.489, 0.426

### COC(=O)C[C@](N)(O)CCO, C6H13NO4

Vibrational wavenumbers, cm⁻¹: 43, 70, 134, 158, 174, 200, 205, 222, 287, 306, 347, 357, 394, 416, 452, 471, 513, 581, 636, 732, 748, 805, 878, 888, 903, 934, 957, 992, 1054, 1067, 1101, 1128, 1149, 1185, 1196, 1220, 1262, 1274, 1288, 1346, 1378, 1388, 1412, 1431, 1464, 1474, 1480, 1488, 1498, 1506, 1516, 1671, 1767, 3038, 3047, 3069, 3079, 3092, 3101, 3141, 3153, 3184, 3488, 3571, 3672, 3745
Zero-point energy: 128.6 kcal/mol
Entropy at 298.15 K (vibrations below 60 cm^-1 counted as 60): 445.4 J/(mol K)
Rotational constants (GHz): 1.564, 0.848, 0.653

### CCC(=O)N(C#N)c1cnsc1/C=N/O, C8H8N4O2S

Vibrational wavenumbers, cm⁻¹: 27, 46, 64, 85, 92, 106, 127, 136, 151, 218, 235, 271, 290, 327, 390, 404, 432, 468, 494, 513, 546, 554, 568, 664, 706, 718, 767, 801, 813, 840, 899, 930, 977, 1019, 1051, 1110, 1113, 1187, 1230, 1238, 1273, 1290, 1299, 1395, 1406, 1420, 1429, 1463, 1482, 1504, 1510, 1592, 1670, 1803, 2291, 3046, 3062, 3084, 3143, 3145, 3160, 3204, 3832
Zero-point energy: 101.7 kcal/mol
Entropy at 298.15 K (vibrations below 60 cm^-1 counted as 60): 521.3 J/(mol K)
Rotational constants (GHz): 0.676, 0.410, 0.298

### CCC(=O)N(C#N)c1cnsc1/C=N\O, C8H8N4O2S

Vibrational wavenumbers, cm⁻¹: 29, 50, 62, 87, 98, 112, 134, 163, 179, 218, 232, 268, 302, 337, 396, 399, 476, 505, 512, 542, 555, 576, 596, 680, 714, 742, 774, 810, 814, 842, 882, 903, 951, 998, 1038, 1110, 1112, 1187, 1230, 1235, 1272, 1299, 1337, 1370, 1394, 1405, 1429, 1452, 1464, 1504, 1510, 1568, 1676, 1803, 2290, 3047, 3062, 3084, 3143, 3146, 3205, 3213, 3838
Zero-point energy: 102.0 kcal/mol
Entropy at 298.15 K (vibrations below 60 cm^-1 counted as 60): 514.2 J/(mol K)
Rotational constants (GHz): 0.837, 0.383, 0.305